**Calculated enthalpies of homolysis (isolated molecules, 298.15 K, ±2 kJ/mol)**

O=C1NC(=O)C(c2ccco2)N1

bond,radicals formed,enthalpy of homolysis (kJ/mol)
C-C,O=C1[CH]NC(=O)N1 + [c]1ccco1,400.0
N-H,O=C1[N]C(=O)C(c2ccco2)N1 + [H] (hydrogen atom),500.6
C-H,O=C1N[C](c2ccco2)C(=O)N1 + [H] (hydrogen atom),301.5
C-H,O=C1NC(=O)C(c2[c]cco2)N1 + [H] (hydrogen atom),503.9
C-H,O=C1NC(=O)C(c2c[c]co2)N1 + [H] (hydrogen atom),503.4
C-H,O=C1NC(=O)C(c2cc[c]o2)N1 + [H] (hydrogen atom),503.3
N-H,O=C1[N]C(c2ccco2)C(=O)N1 + [H] (hydrogen atom),453.8

O=C1NC(=O)C(c2cccs2)N1

bond,radicals formed,enthalpy of homolysis (kJ/mol)
C-C,O=C1[CH]NC(=O)N1 + [c]1cccs1,385.9
N-H,O=C1[N]C(=O)C(c2cccs2)N1 + [H] (hydrogen atom),500.7
C-H,O=C1N[C](c2cccs2)C(=O)N1 + [H] (hydrogen atom),304.4
C-H,O=C1NC(=O)C(c2[c]ccs2)N1 + [H] (hydrogen atom),486.1
C-H,O=C1NC(=O)C(c2c[c]cs2)N1 + [H] (hydrogen atom),484.3
C-H,O=C1NC(=O)C(c2cc[c]s2)N1 + [H] (hydrogen atom),493.3
N-H,O=C1[N]C(c2cccs2)C(=O)N1 + [H] (hydrogen atom),455.5